## Computed tautomers (isolated molecules, 298.15 K, ±0.4 kcal/mol)

tautomer A: tautomer B | ΔH (A to B) (kcal/mol) | ΔG (A to B) (kcal/mol) | B at equilibrium (%)
CNC(=O)CC(=N)O: CNC(=O)CC(N)=O | -12.0 | -12.6 | >99
CNC(=O)C=C(N)O: CNC(=O)CC(N)=O | -8.6 | -9.4 | >99
CNC(O)=CC(N)=O: CNC(=O)CC(N)=O | -8.4 | -9.3 | >99
CN=C(O)C=C(N)O: CNC(=O)CC(N)=O | -23.7 | -25.3 | >99
OC1=CC(F)CCN1O: O=C1CC(F)CCN1O | -21.8 | -22.0 | >99
N=C(O)n1cccn1: NC(=O)n1cccn1 | -15.4 | -16.1 | >99
[C-]#[N+]C=CO: [C-]#[N+]CC=O | -2.1 | -3.1 | >99